## Enthalpies of isomers, computed (gas phase, 298.15 K, ±1.2 kJ/mol)

### C13H20FN4PS

isomer: relative enthalpy (kJ/mol)
C[P@](CF)[C@H]1CCC[C@](S)(/N=C\c2cnccn2)NC1: 34.6
C[P@](CF)[C@H]1CCC[C@@](S)(/N=C\c2cnccn2)NC1: 22.8
C[P@](CF)[C@H]1CCC[C@@](S)(/N=C/c2cnccn2)NC1: 6.1
C[P@](CF)[C@@H]1CCC[C@](S)(/N=C/c2cnccn2)NC1: 0.0

### C10H8F3NO

C=C(/C=C\OC(F)(F)F)c1ccncc1: 4.7
C=C(/C=C/OC(F)(F)F)c1ccncc1: 0.0